## Conformers (calculated, isolated molecules, atoms numbered as in the SMILES, hydrogens last, machine-learned potential, ±0.4 kJ/mol)

### CN(/C=C/c1ccc(Cl)cc1)CCF

conformer	shape	ΔE (kJ/mol)
1	C1-N2-C3-C4 -4°; C3-C4-C5-C6 20°; C1-N2-C12-C13 -75°; N2-C12-C13-F14 67°	0.0
2	C1-N2-C3-C4 -6°; C3-C4-C5-C6 20°; C1-N2-C12-C13 -68°; N2-C12-C13-F14 -66°	3.1
3	C1-N2-C3-C4 -5°; C3-C4-C5-C6 19°; C1-N2-C12-C13 -72°; N2-C12-C13-F14 179°	4.1

### CN(/C=C\c1ccc(Cl)cc1)CCF

conformer	shape	ΔE (kJ/mol)
1	C1-N2-C3-C4 179°; C3-C4-C5-C6 40°; C1-N2-C12-C13 -90°; N2-C12-C13-F14 63°	0.0
2	C1-N2-C3-C4 -175°; C3-C4-C5-C6 33°; C1-N2-C12-C13 -83°; N2-C12-C13-F14 64°	0.2
3	C1-N2-C3-C4 19°; C3-C4-C5-C6 41°; C1-N2-C12-C13 -90°; N2-C12-C13-F14 62°	0.4
4	C1-N2-C3-C4 -59°; C3-C4-C5-C6 -23°; C1-N2-C12-C13 158°; N2-C12-C13-F14 74°	4.1
5	C1-N2-C3-C4 30°; C3-C4-C5-C6 -142°; C1-N2-C12-C13 66°; N2-C12-C13-F14 65°	6.0

### Clc1ccc(/C=C/c2cccs2)cc1

conformer	shape	ΔE (kJ/mol)
1	C4-C5-C6-C7 -174°; C6-C7-C8-C9 -179°	0.0
2	C4-C5-C6-C7 -10°; C6-C7-C8-C9 -8°	4.9